# Isomers, computed (gas phase, 298.15 K)

## C17H17NO2S2 (±1.3 kJ/mol)

{"isomer": "O=C(Oc1cccc2ncccc12)[C@@H]1CSC[C@H]2SCC[C@H]21", "delta_h_relative_to_the_lowest_isomer_listed_kj_per_mol": 0}
{"isomer": "O=C(Oc1cccc2ncccc12)[C@@H]1CSC[C@H]2SCC[C@@H]21", "delta_h_relative_to_the_lowest_isomer_listed_kj_per_mol": 1}
{"isomer": "O=C(Oc1cccc2ncccc12)[C@@H]1CSC[C@@H]2SCC[C@H]21", "delta_h_relative_to_the_lowest_isomer_listed_kj_per_mol": 2}
{"isomer": "O=C(Oc1cccc2ncccc12)[C@@H]1CSC[C@@H]2SCC[C@@H]21", "delta_h_relative_to_the_lowest_isomer_listed_kj_per_mol": 3}

## C18H23N5O (±1.4 kJ/mol)

{"isomer": "C#C[C@@H](C)c1c(NCC=C)ccc(CO)c1[C@@H](C)c1nnn(C)n1", "delta_h_relative_to_the_lowest_isomer_listed_kj_per_mol": 0}
{"isomer": "C#C[C@@H](C)c1c(NCC=C)ccc(CO)c1[C@H](C)c1nnn(C)n1", "delta_h_relative_to_the_lowest_isomer_listed_kj_per_mol": 10}

## C11H11NO2S (±1 kJ/mol)

{"isomer": "C[S@@](=O)/C=C(\\O)Cc1ccc(C#N)cc1", "delta_h_relative_to_the_lowest_isomer_listed_kj_per_mol": 0}
{"isomer": "C[S@@](=O)/C=C(/O)Cc1ccc(C#N)cc1", "delta_h_relative_to_the_lowest_isomer_listed_kj_per_mol": 29}

## C7H7F3O5 (±1 kJ/mol)

{"isomer": "O=C(O)CC(=O)/C=C/[C@@H](O)OC(F)(F)F", "delta_h_relative_to_the_lowest_isomer_listed_kj_per_mol": 0}
{"isomer": "O=C(O)CC(=O)/C=C\\[C@@H](O)OC(F)(F)F", "delta_h_relative_to_the_lowest_isomer_listed_kj_per_mol": 4}

## C6H10N2O (±0.8 kJ/mol)

{"isomer": "N#C[C@@H]1C[C@@H](CN)CO1", "delta_h_relative_to_the_lowest_isomer_listed_kj_per_mol": 0}
{"isomer": "N#C[C@@H]1C[C@H](CN)CO1", "delta_h_relative_to_the_lowest_isomer_listed_kj_per_mol": 1}

## C11H10N2O3 (±3 kJ/mol)

{"isomer": "N#CCCC(=O)Cc1ccc([N+](=O)[O-])cc1", "delta_h_relative_to_the_lowest_isomer_listed_kj_per_mol": 0}
{"isomer": "C=CCC(=O)/N=C/c1ccc([N+](=O)[O-])cc1", "delta_h_relative_to_the_lowest_isomer_listed_kj_per_mol": 67}
{"isomer": "N#CC/C=C\\OCc1ccc([N+](=O)[O-])cc1", "delta_h_relative_to_the_lowest_isomer_listed_kj_per_mol": 99}

## C12H13Cl (±1 kJ/mol)

{"isomer": "C=CC/C=C(/C)c1ccc(Cl)cc1", "delta_h_relative_to_the_lowest_isomer_listed_kj_per_mol": 0}
{"isomer": "C=CC/C=C(\\C)c1ccc(Cl)cc1", "delta_h_relative_to_the_lowest_isomer_listed_kj_per_mol": 3}

## C17H26N2O (±1.3 kJ/mol)

{"isomer": "CN(C)[C@@H]1CC[C@@H](Oc2ccccc2)[C@@H]2NCCC[C@H]21", "delta_h_relative_to_the_lowest_isomer_listed_kj_per_mol": 0}
{"isomer": "CN(C)[C@@H]1CC[C@H](Oc2ccccc2)[C@@H]2NCCC[C@@H]21", "delta_h_relative_to_the_lowest_isomer_listed_kj_per_mol": 34}
{"isomer": "CN(C)[C@@H]1CC[C@@H](Oc2ccccc2)[C@@H]2NCCC[C@@H]21", "delta_h_relative_to_the_lowest_isomer_listed_kj_per_mol": 39}
{"isomer": "CN(C)[C@@H]1CC[C@@H](Oc2ccccc2)[C@H]2NCCC[C@@H]21", "delta_h_relative_to_the_lowest_isomer_listed_kj_per_mol": 40}